Relaxed molecules: calculated positions (Å); atoms in the order of the SMILES, hydrogens last

# N=C(CF)C(N)=O

| atom | x (Å) | y (Å) | z (Å) |
| --- | --- | --- | --- |
| N1 | -1.361 | 0.654 | -0.388 |
| C2 | -0.186 | 0.186 | -0.301 |
| C3 | 0.859 | 0.225 | -1.379 |
| F4 | 0.338 | 0.856 | -2.493 |
| C5 | 0.263 | -0.481 | 0.976 |
| N6 | -0.672 | -0.521 | 1.940 |
| O7 | 1.393 | -0.930 | 1.064 |
| H8 | -1.509 | 1.069 | -1.308 |
| H9 | 1.735 | 0.773 | -1.040 |
| H10 | 1.163 | -0.783 | -1.653 |
| H11 | -1.571 | -0.111 | 1.759 |
| H12 | -0.452 | -0.939 | 2.823 |

# CS(=O)(=O)OCC(N)=O

| atom | x (Å) | y (Å) | z (Å) |
| --- | --- | --- | --- |
| C1 | 2.627 | 0.088 | -0.515 |
| S2 | 0.921 | 0.354 | -0.808 |
| O3 | 0.465 | -0.593 | -1.775 |
| O4 | 0.660 | 1.739 | -1.006 |
| O5 | 0.371 | -0.089 | 0.611 |
| C6 | -0.832 | 0.527 | 1.114 |
| C7 | -2.112 | -0.226 | 0.793 |
| N8 | -2.050 | -1.178 | -0.159 |
| O9 | -3.116 | 0.070 | 1.412 |
| H10 | 3.133 | 0.296 | -1.453 |
| H11 | 2.769 | -0.950 | -0.228 |
| H12 | 2.957 | 0.767 | 0.264 |
| H13 | -0.722 | 0.550 | 2.193 |
| H14 | -0.914 | 1.544 | 0.735 |
| H15 | -2.916 | -1.608 | -0.427 |
| H16 | -1.242 | -1.292 | -0.748 |

# C=C(Cl)CO/C=C\c1ccncc1

| atom | x (Å) | y (Å) | z (Å) |
| --- | --- | --- | --- |
| C1 | -1.303 | 2.639 | 1.031 |
| C2 | -2.228 | 1.911 | 1.642 |
| Cl3 | -3.561 | 2.640 | 2.477 |
| C4 | -2.272 | 0.412 | 1.713 |
| O5 | -1.225 | -0.187 | 0.977 |
| C6 | -1.445 | -0.255 | -0.360 |
| C7 | -0.505 | -0.587 | -1.254 |
| C8 | 0.905 | -0.891 | -1.031 |
| C9 | 1.712 | -1.176 | -2.137 |
| C10 | 3.057 | -1.459 | -1.955 |
| N11 | 3.659 | -1.478 | -0.762 |
| C12 | 2.885 | -1.207 | 0.293 |
| C13 | 1.530 | -0.914 | 0.221 |
| H14 | -0.485 | 2.146 | 0.526 |
| H15 | -1.350 | 3.716 | 1.030 |
| H16 | -2.154 | 0.090 | 2.746 |
| H17 | -3.245 | 0.058 | 1.360 |
| H18 | -2.458 | -0.032 | -0.677 |
| H19 | -0.845 | -0.626 | -2.280 |
| H20 | 1.291 | -1.178 | -3.133 |
| H21 | 3.685 | -1.682 | -2.808 |
| H22 | 3.378 | -1.227 | 1.257 |
| H23 | 0.974 | -0.713 | 1.122 |

# O=CN(C[SiH3])C[C@@H]1CO1

| atom | x (Å) | y (Å) | z (Å) |
| --- | --- | --- | --- |
| O1 | -0.393 | -2.690 | 1.686 |
| C2 | -0.905 | -1.666 | 1.281 |
| N3 | -0.269 | -0.727 | 0.538 |
| C4 | 1.123 | -0.948 | 0.150 |
| Si5 | 1.244 | -1.826 | -1.516 |
| C6 | -0.954 | 0.452 | 0.062 |
| C7 | -0.424 | 1.718 | 0.671 |
| C8 | -0.495 | 2.981 | -0.059 |
| O9 | 0.741 | 2.272 | 0.053 |
| H10 | -1.953 | -1.400 | 1.488 |
| H11 | 1.636 | 0.012 | 0.124 |
| H12 | 1.584 | -1.566 | 0.919 |
| H13 | 0.553 | -1.017 | -2.542 |
| H14 | 2.661 | -1.980 | -1.899 |
| H15 | 0.591 | -3.143 | -1.430 |
| H16 | -2.012 | 0.349 | 0.309 |
| H17 | -0.867 | 0.526 | -1.026 |
| H18 | -0.400 | 1.745 | 1.756 |
| H19 | -0.922 | 2.991 | -1.053 |
| H20 | -0.539 | 3.912 | 0.490 |